Calculated positions (Å), a relaxed molecule. Atoms in no particular order

atom x y z
H1 0.60 2.05 2.39
S2 0.94 -0.03 1.45
C3 0.04 -0.65 -0.88
H4 0.94 -0.18 -1.23
O5 0.99 -0.79 2.63
O6 2.11 0.30 0.71
C7 0.01 1.43 1.72
H8 -0.14 1.93 0.77
H9 -1.83 -1.57 -1.24
N10 -0.83 -0.79 -4.22
H11 -0.94 1.16 2.18
C12 -0.88 -0.92 -3.07
O13 -0.05 -0.85 0.48
C14 -0.96 -1.08 -1.66

Bonds of each atom but hydrogen, with their lengths:
S2: O5 1.40, O6 1.42, C7 1.75, O13 1.61
C3: H4 1.07, O13 1.38, C14 1.34
O5: S2 1.40
O6: S2 1.42
C7: H1 1.09, S2 1.75, H8 1.08, H11 1.09
N10: C12 1.16
C12: N10 1.16, C14 1.42
O13: S2 1.61, C3 1.38
C14: C3 1.34, H9 1.08, C12 1.42

Double bonds: S2=O5, S2=O6, C3=C14
Triple bond: N10#C12

SMILES: CS(=O)(=O)O/C=C/C#N

Atoms in the order of the SMILES: C7, S2, O5, O6, O13, C3, C14, C12, N10